**Effects of one substituent, calculated (gas phase, 298.15 K, ±1.9 kJ/mol)**

**Addition of hydrogen cyanide to the carbonyl group with C#N**

| substituent | molecule | product | reaction enthalpy (kJ/mol) |
| --- | --- | --- | --- |
| silyl | O=C([SiH3])C[SiH3] | N#CC(O)([SiH3])C[SiH3] | -49 |
| H | O=CC[SiH3] | N#CC(O)C[SiH3] | -47 |
| chloromethyl | O=C(C[SiH3])CCl | N#CC(O)(C[SiH3])CCl | -45 |
| hydroxymethyl | O=C(CO)C[SiH3] | N#CC(O)(CO)C[SiH3] | -38 |
| carboxy | O=C(O)C(=O)C[SiH3] | N#CC(O)(C[SiH3])C(=O)O | -37 |
| vinyl | C=CC(=O)C[SiH3] | C=CC(O)(C#N)C[SiH3] | -30 |

**Bond dissociation enthalpy**

| substituent | molecule | product | bond dissociation enthalpy (kJ/mol) |
| --- | --- | --- | --- |
| chloromethyl | ClCC(Cl)CCCc1ccccc1 | ClC[C](Cl)CCCc1ccccc1 + [H] | 395 |
| methyl | CC(Cl)CCCc1ccccc1 | C[C](Cl)CCCc1ccccc1 + [H] | 400 |
| ethyl | CCC(Cl)CCCc1ccccc1 | CC[C](Cl)CCCc1ccccc1 + [H] | 401 |
| carboxymethyl | O=C(O)CC(Cl)CCCc1ccccc1 | O=C(O)C[C](Cl)CCCc1ccccc1 + [H] | 402 |
| allyl | C=CCC(Cl)CCCc1ccccc1 | C=CC[C](Cl)CCCc1ccccc1 + [H] | 403 |
| 2-hydroxyethyl | OCCC(Cl)CCCc1ccccc1 | OCC[C](Cl)CCCc1ccccc1 + [H] | 404 |
| H | ClCCCCc1ccccc1 | Cl[CH]CCCc1ccccc1 + [H] | 407 |